Electron affinities of radicals (calculated, isolated molecules, 298.15 K, ±0.5 kcal/mol):

| radical | anion | electron affinity (kcal/mol) |
| --- | --- | --- |
| [C]#Cc1cccnc1CCO | [C-]#Cc1cccnc1CCO | 84.6 |
| C#Cc1cccnc1CC[O] | C#Cc1cccnc1CC[O-] | 46.5 |